Electron affinities of radicals, computed (isolated molecules, 298.15 K, ±3 kJ/mol)

radical	anion	electron affinity (kJ/mol)
CC(C)(C)[CH]C(=O)Nc1cncnc1C(=O)O	CC(C)(C)[CH-]C(=O)Nc1cncnc1C(=O)O	206.8
[S]C=S	S=C[S-]	281.4
CC(C)(C)CC(=O)[N]c1cncnc1C(=O)O	CC(C)(C)CC(=O)[N-]c1cncnc1C(=O)O	352.5
CC(C)(C)CC(=O)Nc1cncnc1C([O])=O	CC(C)(C)CC(=O)Nc1cncnc1C(=O)[O-]	431.5